## Computed bonds broken and formed (gas phase, 298.15 K, bond dissociation enthalpies in kJ/mol, machine-learned potential, ±2 kJ/mol)

NC1CCN(CO)C(=O)C1 + methane (C) → CC(O)N1CCC(N)CC1=O + hydrogen ([H][H]): ΔH 39 kJ/mol
  broken: C-H in NC1CCN(CO)C(=O)C1 387, C-H in methane (C) 438
  formed: C-C in CC(O)N1CCC(N)CC1=O 351, H-H in hydrogen ([H][H]) 435

NC1CCN(Cc2ccccc2)C(=O)C1 + hydrogen ([H][H]) → NC1CCNC(=O)C1 + toluene (Cc1ccccc1): ΔH -48 kJ/mol
  broken: N-C in NC1CCN(Cc2ccccc2)C(=O)C1 341, H-H in hydrogen ([H][H]) 435
  formed: N-H in NC1CCNC(=O)C1 449, C-H in toluene (Cc1ccccc1) 375